Calculated conformers (isolated molecules, atoms numbered as in the SMILES, hydrogens last, ±0.4 kJ/mol)

**C[C@H]1N[C@H](S)C[C@@H](C#N)[C@@]1(CSc1cocn1)[P@](C)CS(C)(=O)=O**

| conformer | shape | ΔE (kJ/mol) |
| --- | --- | --- |
| 1 | N3-C4-S5-H31 -59°; C7-C10-C11-S12 55°; C10-C11-S12-C13 -143°; C11-S12-C13-C14 -129°; C7-C10-P18-C19 -45°; C1 on C2 axial; S5 on C4 equatorial; C8 on C7 axial; C11 on C10 axial; P18 on C10 equatorial | 0.0 |
| 2 | N3-C4-S5-H31 153°; C7-C10-C11-S12 50°; C10-C11-S12-C13 156°; C11-S12-C13-C14 122°; C7-C10-P18-C19 -39°; C1 on C2 axial; S5 on C4 equatorial; C8 on C7 axial; C11 on C10 axial; P18 on C10 equatorial | 1.4 |
| 3 | N3-C4-S5-H31 151°; C7-C10-C11-S12 -163°; C10-C11-S12-C13 92°; C11-S12-C13-C14 -130°; C7-C10-P18-C19 -53°; C1 on C2 axial; S5 on C4 equatorial; C8 on C7 axial; C11 on C10 axial; P18 on C10 equatorial | 11.9 |
| 4 | N3-C4-S5-H31 89°; C7-C10-C11-S12 62°; C10-C11-S12-C13 -167°; C11-S12-C13-C14 -3°; C7-C10-P18-C19 -172°; C1 on C2 axial; S5 on C4 equatorial; C8 on C7 axial; C11 on C10 axial; P18 on C10 equatorial | 15.4 |
| 5 | N3-C4-S5-H31 -57°; C7-C10-C11-S12 64°; C10-C11-S12-C13 -102°; C11-S12-C13-C14 -104°; C7-C10-P18-C19 -44°; C1 on C2 axial; S5 on C4 equatorial; C8 on C7 axial; C11 on C10 axial; P18 on C10 equatorial | 18.8 |

**NS(=O)(=O)c1nc(F)no1**

| conformer | shape | ΔE (kJ/mol) |
| --- | --- | --- |
| 1 | H11-N1-S2-O3 42°; N1-S2-C5-N6 -9° | 0.0 |
| 2 | H11-N1-S2-O3 177°; N1-S2-C5-N6 179° | 5.5 |
| 3 | H11-N1-S2-O3 -140°; N1-S2-C5-N6 -180° | 7.1 |